**Enthalpies of isomers of C9H14O, calculated (isolated molecules, 298.15 K, ±0.2 kcal/mol)**

| isomer | ΔH relative to the lowest isomer listed (kcal/mol) |
| --- | --- |
| C=C/C=C(\C(C)=O)C(C)C | 1.9 |
| C=C/C=C(/C(C)=O)C(C)C | 0.0 |